A relaxed molecule, computed positions (Å). Atoms in the order of the SMILES, hydrogens last

CC/C=C(\N)C1CC1:

21
CC/C=C(\N)C1CC1
C 2.041 -2.055 0.879
C 2.013 -0.588 0.444
C 0.781 -0.238 -0.338
C -0.397 0.077 0.220
N -0.630 0.052 1.602
C -1.615 0.418 -0.558
C -1.530 1.043 -1.913
C -1.976 1.874 -0.742
H 1.172 -2.290 1.492
H 2.940 -2.283 1.452
H 2.017 -2.711 0.010
H 2.092 0.051 1.328
H 2.897 -0.373 -0.157
H 0.825 -0.295 -1.416
H -1.275 0.764 1.907
H 0.203 0.047 2.169
H -2.451 -0.248 -0.387
H -0.548 1.243 -2.312
H -2.271 0.755 -2.642
H -3.016 2.156 -0.677
H -1.273 2.601 -0.363